# Calculated effects of one substituent (gas phase, 298.15 K, from a machine-learned potential, ±0.5 kcal/mol)

## Addition of hydrogen cyanide to the carbonyl group with C#N

| substituent | molecule | product | reaction enthalpy (kcal/mol) |
| --- | --- | --- | --- |
| methoxymethyl | C#CC(=O)CCOC | C#CC(O)(C#N)CCOC | -10.6 |
| fluoro | C#CC(=O)CF | C#CC(O)(C#N)CF | -9.7 |
| nitro | C#CC(=O)C[N+](=O)[O-] | C#CC(O)(C#N)C[N+](=O)[O-] | -9.7 |
| cyclopropyl | C#CC(=O)CC1CC1 | C#CC(O)(C#N)CC1CC1 | -9.1 |
| vinyl | C#CC(=O)CC=C | C#CC(O)(C#N)CC=C | -8.7 |
| H | acetylacetylene (C#CC(C)=O) | C#CC(C)(O)C#N | -8.0 |
| isopropenyl | C#CC(=O)CC(=C)C | C#CC(O)(C#N)CC(=C)C | -7.8 |
| carboxymethyl | C#CC(=O)CCC(=O)O | C#CC(O)(C#N)CCC(=O)O | -7.3 |

## Bond dissociation enthalpy

| substituent | molecule | product | bond dissociation enthalpy (kcal/mol) |
| --- | --- | --- | --- |
| methyl | CC(=O)CNS(=O)(=O)c1cccc(C)c1 | CC(=O)CNS(=O)(=O)c1[c]ccc(C)c1 + [H] | 114.5 |
| cyclopropyl | CC(=O)CNS(=O)(=O)c1cccc(C2CC2)c1 | CC(=O)CNS(=O)(=O)c1[c]ccc(C2CC2)c1 + [H] | 114.7 |
| tert-butyl | CC(=O)CNS(=O)(=O)c1cccc(C(C)(C)C)c1 | CC(=O)CNS(=O)(=O)c1[c]ccc(C(C)(C)C)c1 + [H] | 114.7 |
| isopropyl | CC(=O)CNS(=O)(=O)c1cccc(C(C)C)c1 | CC(=O)CNS(=O)(=O)c1[c]ccc(C(C)C)c1 + [H] | 114.9 |
| acetyl | CC(=O)CNS(=O)(=O)c1cccc(C(C)=O)c1 | CC(=O)CNS(=O)(=O)c1[c]ccc(C(C)=O)c1 + [H] | 114.9 |
| methoxycarbonyl | COC(=O)c1cccc(S(=O)(=O)NCC(C)=O)c1 | COC(=O)c1cc[c]c(S(=O)(=O)NCC(C)=O)c1 + [H] | 115.1 |
| carboxy | CC(=O)CNS(=O)(=O)c1cccc(C(=O)O)c1 | CC(=O)CNS(=O)(=O)c1[c]ccc(C(=O)O)c1 + [H] | 115.2 |
| methylsulfonyl | CC(=O)CNS(=O)(=O)c1cccc(S(C)(=O)=O)c1 | CC(=O)CNS(=O)(=O)c1[c]ccc(S(C)(=O)=O)c1 + [H] | 115.2 |
| acetoxy | CC(=O)CNS(=O)(=O)c1cccc(OC(C)=O)c1 | CC(=O)CNS(=O)(=O)c1[c]ccc(OC(C)=O)c1 + [H] | 115.4 |
| nitro | CC(=O)CNS(=O)(=O)c1cccc([N+](=O)[O-])c1 | CC(=O)CNS(=O)(=O)c1[c]ccc([N+](=O)[O-])c1 + [H] | 115.5 |
| hydroxy | CC(=O)CNS(=O)(=O)c1cccc(O)c1 | CC(=O)CNS(=O)(=O)c1[c]ccc(O)c1 + [H] | 115.6 |
| fluoro | CC(=O)CNS(=O)(=O)c1cccc(F)c1 | CC(=O)CNS(=O)(=O)c1[c]ccc(F)c1 + [H] | 115.7 |

## Proton affinity

| substituent | molecule | product | proton affinity (kcal/mol) |
| --- | --- | --- | --- |
| bromo | O=CCC(Br)CCCl | [OH+]=CCC(Br)CCCl | 191.1 |
| fluoromethyl | O=CCC(CF)CCCl | [OH+]=CCC(CF)CCCl | 193.3 |
| H | O=CCCCCCl | [OH+]=CCCCCCl | 195.4 |
| ethyl | CCC(CC=O)CCCl | CCC(CC=[OH+])CCCl | 197.7 |
| propargyl | C#CCC(CC=O)CCCl | C#CCC(CC=[OH+])CCCl | 198.4 |
| isopropenyl | C=C(C)C(CC=O)CCCl | C=C(C)C(CC=[OH+])CCCl | 198.8 |
| tert-butyl | CC(C)(C)C(CC=O)CCCl | CC(C)(C)C(CC=[OH+])CCCl | 199.5 |